Computed conformers (gas phase, atoms numbered as in the SMILES, hydrogens last, machine-learned potential, ±0.004 eV)

**C[C@@H]1[C@@H](F)CCC[C@H]1C(N)=O**

conformer: shape | ΔE (eV)
- 1: C7-C8-C9-N10 -114°; C8-C9-N10-H24 -179°; C1 on C2 equatorial; F4 on C3 equatorial; C9 on C8 equatorial | 0.000
- 2: C7-C8-C9-N10 65°; C8-C9-N10-H24 7°; C1 on C2 equatorial; F4 on C3 equatorial; C9 on C8 equatorial | 0.058
- 3: C7-C8-C9-N10 124°; C8-C9-N10-H24 -25°; C1 on C2 axial; F4 on C3 axial; C9 on C8 axial | 0.114
- 4: C7-C8-C9-N10 78°; C8-C9-N10-H24 -7° | 0.240
- 5: C7-C8-C9-N10 -91°; C8-C9-N10-H24 169° | 0.245

**C[C@@H]1[C@H](F)CCC[C@@H]1C(N)=O**

- 1: C7-C8-C9-N10 165°; C8-C9-N10-H24 -6°; C1 on C2 axial; F4 on C3 equatorial; C9 on C8 equatorial | 0.000
- 2: C7-C8-C9-N10 -3°; C8-C9-N10-H24 -4°; C1 on C2 axial; F4 on C3 equatorial; C9 on C8 equatorial | 0.018
- 3: C7-C8-C9-N10 165°; C8-C9-N10-H24 16°; C1 on C2 equatorial; F4 on C3 axial; C9 on C8 axial | 0.108
- 4: C7-C8-C9-N10 -57°; C8-C9-N10-H24 -173° | 0.163

**C[C@H]1[C@@H](C(N)=O)CCC[C@@H]1F**

- 1: C2-C3-C4-N5 -132°; C3-C4-N5-H17 -177°; C1 on C2 equatorial; C4 on C3 axial; F11 on C10 equatorial | 0.000
- 2: C2-C3-C4-N5 -75°; C3-C4-N5-H17 -15°; C1 on C2 axial; C4 on C3 equatorial; F11 on C10 axial | 0.006
- 3: C2-C3-C4-N5 128°; C3-C4-N5-H17 5°; C1 on C2 axial; C4 on C3 equatorial; F11 on C10 axial | 0.046
- 4: C2-C3-C4-N5 81°; C3-C4-N5-H17 19°; C1 on C2 equatorial; C4 on C3 axial; F11 on C10 equatorial | 0.184

**C[C@@H]1[C@@H](F)CCO[C@@]1(C#N)[N+](=O)[O-]**

- 1: O7-C8-N11-O12 51°; C1 on C2 equatorial; F4 on C3 equatorial; C9 on C8 axial; N11 on C8 equatorial | 0.000
- 2: O7-C8-N11-O12 -139° | 0.123
- 3: O7-C8-N11-O12 50° | 0.125
- 4: O7-C8-N11-O12 28° | 0.258

**C[C@@H]1[C@H](F)CCO[C@@]1(C#N)[N+](=O)[O-]**

- 1: O7-C8-N11-O12 54°; C1 on C2 equatorial; F4 on C3 axial; C9 on C8 axial; N11 on C8 equatorial | 0.000
- 2: O7-C8-N11-O12 37° | 0.112
- 3: O7-C8-N11-O12 180° | 0.172
- 4: O7-C8-N11-O12 27° | 0.284

**C[C@@H]1[C@H](F)CCO[C@]1(C#N)[N+](=O)[O-]**

- 1: O7-C8-N11-O12 -12°; C1 on C2 axial; F4 on C3 equatorial; C9 on C8 axial; N11 on C8 equatorial | 0.000
- 2: O7-C8-N11-O12 157° | 0.144
- 3: O7-C8-N11-O12 -23° | 0.156
- 4: O7-C8-N11-O12 165° | 0.241